Calculated positions (Å), a relaxed molecule. Atoms in the order of the SMILES, hydrogens last

atom x y z
C1 -1.361 1.614 -3.757
S2 -1.133 -0.153 -4.010
O3 -2.462 -0.735 -4.290
C4 -0.761 -0.511 -2.326
C5 -1.395 -1.312 -1.460
C6 -0.316 -1.159 -0.418
O7 -0.797 -0.600 0.780
C8 0.123 -0.314 1.748
C9 1.495 -0.499 1.601
C10 2.343 -0.167 2.657
C11 1.839 0.346 3.842
C12 0.464 0.528 3.975
C13 -0.393 0.201 2.937
C14 0.398 -0.175 -1.406
H15 -0.437 2.044 -3.372
H16 -1.599 2.044 -4.728
H17 -2.184 1.754 -3.061
H18 -2.307 -1.885 -1.504
H19 0.256 -2.068 -0.216
H20 1.911 -0.887 0.684
H21 3.408 -0.311 2.538
H22 2.505 0.602 4.653
H23 0.056 0.926 4.893
H24 -1.461 0.336 3.023
H25 1.391 -0.468 -1.747
H26 0.414 0.848 -1.034

SMILES: C[S@](=O)C1=C[C@H](Oc2ccccc2)C1